Vibrations of CC[C@@H](O)/C=C/C(=O)CCl, C7H11ClO2 (calculated, isolated molecules, harmonic)

Frequencies (harmonic, cm-1): 27, 49, 84, 90, 106, 147, 215, 230, 260, 281, 301, 352, 444, 466, 550, 644, 664, 784, 800, 843, 886, 920, 951, 976, 1014, 1028, 1079, 1101, 1128, 1179, 1214, 1260, 1277, 1303, 1325, 1331, 1341, 1395, 1415, 1418, 1469, 1484, 1505, 1517, 1685, 1752, 2981, 3043, 3046, 3085, 3089, 3116, 3139, 3159, 3175, 3196, 3836
Zero-point energy: 107.4 kcal/mol
Entropy at 298.15 K (vibrations below 60 cm^-1 counted as 60): 456.1 J/(mol K)
Rotational constants (GHz): 1.964, 0.461, 0.415